Calculated conformers (isolated molecules, atoms numbered as in the SMILES, hydrogens last, from a machine-learned potential, ±0.4 kJ/mol)

C=C[C@@](C)(c1nc[nH]n1)N(c1conn1)[C@H](C1CSC1)P(C)C:

{"conformer": "1", "shape": "C1-C2-C3-C4 23°; C2-C3-C5-N6 -154°; C2-C3-N10-C11 -33°; C3-N10-C11-C12 -48°; C3-N10-C16-C17 -141°", "energy_above_the_lowest_kj_per_mol": 0.0}
{"conformer": "2", "shape": "C1-C2-C3-C4 -117°; C2-C3-C5-N6 52°; C2-C3-N10-C11 92°; C3-N10-C11-C12 -72°; C3-N10-C16-C17 -137°", "energy_above_the_lowest_kj_per_mol": 6.5}
{"conformer": "3", "shape": "C1-C2-C3-C4 -140°; C2-C3-C5-N6 75°; C2-C3-N10-C11 -179°; C3-N10-C11-C12 13°; C3-N10-C16-C17 -131°", "energy_above_the_lowest_kj_per_mol": 9.9}
{"conformer": "4", "shape": "C1-C2-C3-C4 -130°; C2-C3-C5-N6 -80°; C2-C3-N10-C11 164°; C3-N10-C11-C12 50°; C3-N10-C16-C17 -151°", "energy_above_the_lowest_kj_per_mol": 13.5}
{"conformer": "5", "shape": "C1-C2-C3-C4 -6°; C2-C3-C5-N6 -109°; C2-C3-N10-C11 -165°; C3-N10-C11-C12 2°; C3-N10-C16-C17 70°", "energy_above_the_lowest_kj_per_mol": 21.8}

C=C[C@@](C)(c1nccc2nnc(N)nc12)[C@H]1CS1:

{"conformer": "1", "shape": "C1-C2-C3-C4 -151°; C2-C3-C5-N6 118°; N11-C12-N13-H27 -15°; C2-C3-C16-C17 -37°", "energy_above_the_lowest_kj_per_mol": 0.0}
{"conformer": "2", "shape": "C1-C2-C3-C4 -99°; C2-C3-C5-N6 -119°; N11-C12-N13-H27 164°; C2-C3-C16-C17 -23°", "energy_above_the_lowest_kj_per_mol": 2.8}
{"conformer": "3", "shape": "C1-C2-C3-C4 101°; C2-C3-C5-N6 -120°; N11-C12-N13-H27 -15°; C2-C3-C16-C17 96°", "energy_above_the_lowest_kj_per_mol": 4.8}
{"conformer": "4", "shape": "C1-C2-C3-C4 10°; C2-C3-C5-N6 -119°; N11-C12-N13-H27 -166°; C2-C3-C16-C17 -14°", "energy_above_the_lowest_kj_per_mol": 6.0}
{"conformer": "5", "shape": "C1-C2-C3-C4 -150°; C2-C3-C5-N6 118°; N11-C12-N13-H27 -165°; C2-C3-C16-C17 74°", "energy_above_the_lowest_kj_per_mol": 7.4}

C=C[C@@H](C)[C@H](C)c1cc(C(=O)OCC(C)C)ncc1NCC(C)=O:

{"conformer": "1", "shape": "C1-C2-C3-C4 -4°; C2-C3-C5-C6 -72°; C3-C5-C7-C8 101°; C8-C9-C10-O11 0°; C9-C10-O12-C13 -180°", "energy_above_the_lowest_kj_per_mol": 0.0}
{"conformer": "2", "shape": "C1-C2-C3-C4 125°; C2-C3-C5-C6 66°; C3-C5-C7-C8 83°; C8-C9-C10-O11 -2°; C9-C10-O12-C13 -179°", "energy_above_the_lowest_kj_per_mol": 0.5}
{"conformer": "3", "shape": "C1-C2-C3-C4 -3°; C2-C3-C5-C6 -71°; C3-C5-C7-C8 105°; C8-C9-C10-O11 4°; C9-C10-O12-C13 178°", "energy_above_the_lowest_kj_per_mol": 2.6}
{"conformer": "4", "shape": "C1-C2-C3-C4 111°; C2-C3-C5-C6 159°; C3-C5-C7-C8 -122°; C8-C9-C10-O11 -179°; C9-C10-O12-C13 179°", "energy_above_the_lowest_kj_per_mol": 10.0}
{"conformer": "5", "shape": "C1-C2-C3-C4 126°; C2-C3-C5-C6 66°; C3-C5-C7-C8 82°; C8-C9-C10-O11 -2°; C9-C10-O12-C13 178°", "energy_above_the_lowest_kj_per_mol": 13.4}